Bond strengths, calculated (gas phase, 298.15 K, machine-learned potential, ±0.6 kcal/mol):

**CC(C)c1cccc2cc(CN)[nH]c12**

bond: radicals formed, bond dissociation enthalpy (kcal/mol)
C-N: [CH2]c1cc2cccc(C(C)C)c2[nH]1 + amino radical ([NH2]), 72.0
C-C: methyl radical ([CH3]) + C[CH]c1cccc2cc(CN)[nH]c12, 75.2
C-H: CC(C)c1cccc2cc([CH]N)[nH]c12 + hydrogen atom ([H]), 81.7
C-H: C[C](C)c1cccc2cc(CN)[nH]c12 + hydrogen atom ([H]), 86.8
N-H: CC(C)c1cccc2c1[N]C(CN)=C2 + hydrogen atom ([H]), 91.1
N-H: CC(C)c1cccc2cc(C[NH])[nH]c12 + hydrogen atom ([H]), 100.4
C-H: [CH2]C(C)c1cccc2cc(CN)[nH]c12 + hydrogen atom ([H]), 100.5
C-C: isopropyl radical (C[CH]C) + NCc1cc2ccc[c]c2[nH]1, 101.3
C-C: CC(C)c1cccc2c[c][nH]c12 + [CH2]N, 104.3
C-H: CC(C)c1[c]ccc2cc(CN)[nH]c12 + hydrogen atom ([H]), 112.3
C-H: CC(C)c1c[c]cc2cc(CN)[nH]c12 + hydrogen atom ([H]), 112.8
C-H: CC(C)c1cc[c]c2cc(CN)[nH]c12 + hydrogen atom ([H]), 113.1
C-H: CC(C)c1cccc2[c]c(CN)[nH]c12 + hydrogen atom ([H]), 119.7

**CN(C)CNS(=O)(=O)c1ccccc1**

N-S: CN(C)C[NH] + O=[S](=O)c1ccccc1, 74.6
C-N: C[N]C + [CH2]NS(=O)(=O)c1ccccc1, 77.6
C-N: methyl radical ([CH3]) + C[N]CNS(=O)(=O)c1ccccc1, 80.5
C-N: [CH2]N(C)C + [NH]S(=O)(=O)c1ccccc1, 83.9
C-S: CN(C)CN[S](=O)=O + phenyl radical ([c]1ccccc1), 84.8
C-H: CN(C)[CH]NS(=O)(=O)c1ccccc1 + hydrogen atom ([H]), 91.5
C-H: [CH2]N(C)CNS(=O)(=O)c1ccccc1 + hydrogen atom ([H]), 93.4
N-H: CN(C)C[N]S(=O)(=O)c1ccccc1 + hydrogen atom ([H]), 101.1
C-H: CN(C)CNS(=O)(=O)c1cc[c]cc1 + hydrogen atom ([H]), 113.1
C-H: CN(C)CNS(=O)(=O)c1c[c]ccc1 + hydrogen atom ([H]), 113.1
C-H: CN(C)CNS(=O)(=O)c1[c]cccc1 + hydrogen atom ([H]), 114.1

**C=CC(OCC=CS)c1ccc(N)cc1**

C-O: C=C[CH]c1ccc(N)cc1 + [O]CC=CS, 65.9
C-O: C=CC([O])c1ccc(N)cc1 + [CH2]C=CS, 69.7
C-H: C=C[C](OCC=CS)c1ccc(N)cc1 + hydrogen atom ([H]), 77.5
C-H: C=CC(O[CH]C=CS)c1ccc(N)cc1 + hydrogen atom ([H]), 79.8
S-H: C=CC(OCC=C[S])c1ccc(N)cc1 + hydrogen atom ([H]), 80.8
C-C: vinyl radical ([CH]=C) + Nc1ccc([CH]OCC=CS)cc1, 86.7
C-C: C=C[CH]OCC=CS + Nc1cc[c]cc1, 87.1
C-S: [CH]=CCOC(C=C)c1ccc(N)cc1 + sulfanyl radical ([SH]), 87.6
N-H: C=CC(OCC=CS)c1ccc([NH])cc1 + hydrogen atom ([H]), 90.9
C-C: [CH2]OC(C=C)c1ccc(N)cc1 + [CH]=CS, 99.0
C-N: C=CC(OCC=CS)c1cc[c]cc1 + amino radical ([NH2]), 104.5
C-H: C=CC(OCC=[C]S)c1ccc(N)cc1 + hydrogen atom ([H]), 106.7
C-H: C=CC(OC[C]=CS)c1ccc(N)cc1 + hydrogen atom ([H]), 107.9
C-H: C=[C]C(OCC=CS)c1ccc(N)cc1 + hydrogen atom ([H]), 109.4
C-H: [CH]=CC(OCC=CS)c1ccc(N)cc1 + hydrogen atom ([H]), 111.7
C-H: C=CC(OCC=CS)c1[c]cc(N)cc1 + hydrogen atom ([H]), 112.8
C-H: C=CC(OCC=CS)c1c[c]c(N)cc1 + hydrogen atom ([H]), 113.2

**CCC1CC(=O)N(CN)C1**

C-N: [CH2]N1CC(CC)CC1=O + amino radical ([NH2]), 81.2
C-C: ethyl radical ([CH2]C) + NCN1C[CH]CC1=O, 87.4
C-C: methyl radical ([CH3]) + [CH2]C1CC(=O)N(CN)C1, 89.8
C-N: CCC1C[N]C(=O)C1 + [CH2]N, 90.5
C-H: CCC1[CH]N(CN)C(=O)C1 + hydrogen atom ([H]), 92.4
C-H: CCC1CC(=O)N([CH]N)C1 + hydrogen atom ([H]), 93.1
C-H: CCC1[CH]C(=O)N(CN)C1 + hydrogen atom ([H]), 95.9
C-H: CC[C]1CC(=O)N(CN)C1 + hydrogen atom ([H]), 96.9
C-H: C[CH]C1CC(=O)N(CN)C1 + hydrogen atom ([H]), 99.2
N-H: CCC1CC(=O)N(C[NH])C1 + hydrogen atom ([H]), 101.3
C-H: [CH2]CC1CC(=O)N(CN)C1 + hydrogen atom ([H]), 101.7

**CC(=O)Oc1cccc(OCC(N)=O)c1**

C-O: CC(=O)Oc1cccc([O])c1 + [CH2]C(N)=O, 64.1
C-O: acetyl radical (C[C]=O) + NC(=O)COc1cccc([O])c1, 75.9
C-C: [CH2]Oc1cccc(OC(C)=O)c1 + N[C]=O, 85.5
C-H: CC(=O)Oc1cccc(O[CH]C(N)=O)c1 + hydrogen atom ([H]), 91.2
C-C: methyl radical ([CH3]) + NC(=O)COc1cccc(O[C]=O)c1, 93.6
C-H: [CH2]C(=O)Oc1cccc(OCC(N)=O)c1 + hydrogen atom ([H]), 98.6
C-O: CC([O])=O + NC(=O)COc1c[c]ccc1, 100.2
C-O: CC(=O)Oc1c[c]ccc1 + NC(=O)C[O], 101.4
C-N: CC(=O)Oc1cccc(OC[C]=O)c1 + amino radical ([NH2]), 102.2
C-H: CC(=O)Oc1c[c]cc(OCC(N)=O)c1 + hydrogen atom ([H]), 113.1
C-H: CC(=O)Oc1[c]c(OCC(N)=O)ccc1 + hydrogen atom ([H]), 113.3
N-H: CC(=O)Oc1cccc(OCC([NH])=O)c1 + hydrogen atom ([H]), 113.8
C-H: CC(=O)Oc1cc[c]c(OCC(N)=O)c1 + hydrogen atom ([H]), 113.9
C-H: CC(=O)Oc1[c]ccc(OCC(N)=O)c1 + hydrogen atom ([H]), 115.8

**COC(O)(Cc1ccco1)C1CO1**

C-C: CO[C](O)C1CO1 + [CH2]c1ccco1, 72.4
C-O: methyl radical ([CH3]) + [O]C(O)(Cc1ccco1)C1CO1, 85.3
C-O: methoxy radical (C[O]) + O[C](Cc1ccco1)C1CO1, 87.0
C-H: COC(O)([CH]c1ccco1)C1CO1 + hydrogen atom ([H]), 90.1
C-C: CO[C](O)Cc1ccco1 + [CH]1CO1, 95.7
C-H: [CH2]OC(O)(Cc1ccco1)C1CO1 + hydrogen atom ([H]), 96.2
C-O: CO[C](Cc1ccco1)C1CO1 + hydroxyl radical ([OH]), 100.9
C-H: COC(O)(Cc1ccco1)C1[CH]O1 + hydrogen atom ([H]), 104.9
C-H: COC(O)(Cc1ccco1)[C]1CO1 + hydrogen atom ([H]), 105.0
O-H: COC([O])(Cc1ccco1)C1CO1 + hydrogen atom ([H]), 108.3
C-C: [CH2]C(O)(OC)C1CO1 + [c]1ccco1, 113.1
C-H: COC(O)(Cc1cc[c]o1)C1CO1 + hydrogen atom ([H]), 119.0
C-H: COC(O)(Cc1[c]cco1)C1CO1 + hydrogen atom ([H]), 119.7
C-H: COC(O)(Cc1c[c]co1)C1CO1 + hydrogen atom ([H]), 119.9

**C=C(C)C1C(=O)OCC1CC(C)=O**

C-H: C=C(C)[C]1C(=O)OCC1CC(C)=O + hydrogen atom ([H]), 82.0
C-C: C=C(C)C1[CH]COC1=O + [CH2]C(C)=O, 84.3
C-C: [CH2]C1COC(=O)C1C(=C)C + acetyl radical (C[C]=O), 84.5
C-C: C=C(C)C1C(=O)OCC1C[C]=O + methyl radical ([CH3]), 85.7
C-H: [CH2]C(=C)C1C(=O)OCC1CC(C)=O + hydrogen atom ([H]), 89.4
C-H: C=C(C)C1C(=O)OCC1[CH]C(C)=O + hydrogen atom ([H]), 93.0
C-C: C=[C]C + CC(=O)CC1[CH]C(=O)OC1, 94.2
C-H: [CH2]C(=O)CC1COC(=O)C1C(=C)C + hydrogen atom ([H]), 96.4
C-H: C=C(C)C1C(=O)O[CH]C1CC(C)=O + hydrogen atom ([H]), 97.5
C-H: C=C(C)C1[C](CC(C)=O)COC1=O + hydrogen atom ([H]), 97.6
C-C: C=[C]C1C(=O)OCC1CC(C)=O + methyl radical ([CH3]), 100.3
C-H: [CH]=C(C)C1C(=O)OCC1CC(C)=O + hydrogen atom ([H]), 111.9